Isomers of C7H12BNO2 (computed, gas phase, 298.15 K, from a machine-learned potential, ±0.2 kcal/mol):

| isomer | ΔH relative to the lowest isomer listed (kcal/mol) |
| --- | --- |
| NC[C@@H]1C=C[C@@H](B(O)O)C=C1 | 4.9 |
| NC[C@@H]1C=C[C@H](B(O)O)C=C1 | 0.0 |